# Bonds broken and formed (computed, gas phase, 298.15 K, bond dissociation enthalpies in kJ/mol, from a machine-learned potential, ±2 kJ/mol)

C=CCCCC(=O)O + BrBr -> O=C(O)CBr + C=CCCBr: ΔH -3 kJ/mol
  broken: C-C in C=CCCCC(=O)O 363, Br-Br in BrBr 192
  formed: C-Br in O=C(O)CBr 260, C-Br in C=CCCBr 298

CNCC(C)=O + N -> CC(N)=O + CNC: ΔH -29 kJ/mol
  broken: C-C in CNCC(C)=O 318, N-H in N 449
  formed: C-N in CC(N)=O 410, C-H in CNC 386